Conformers, calculated (gas phase, atoms numbered as in the SMILES, hydrogens last, ±0.4 kJ/mol)

**CC(=O)NC(=O)CC(=O)O**

| conformer | shape | ΔE (kJ/mol) |
| --- | --- | --- |
| 1 | C1-C2-N4-C5 -3°; C2-N4-C5-O6 -1°; N4-C5-C7-C8 30°; C5-C7-C8-O9 -34°; C7-C8-O10-H17 177°; hydrogen bond N4-H···O9 1.96 Å | 0.0 |
| 2 | C1-C2-N4-C5 -172°; C2-N4-C5-O6 -179°; N4-C5-C7-C8 65°; C5-C7-C8-O9 12°; C7-C8-O10-H17 -179° | 1.0 |
| 3 | C1-C2-N4-C5 178°; C2-N4-C5-O6 -177°; N4-C5-C7-C8 -70°; C5-C7-C8-O9 172°; C7-C8-O10-H17 -179° | 6.4 |
| 4 | C1-C2-N4-C5 -1°; C2-N4-C5-O6 0°; N4-C5-C7-C8 180°; C5-C7-C8-O9 -179°; C7-C8-O10-H17 -1°; hydrogen bond O10-H···O6 1.71 Å | 6.9 |

**CCOc1ccccc1NN**

| conformer | shape | ΔE (kJ/mol) |
| --- | --- | --- |
| 1 | C1-C2-O3-C4 180°; C2-O3-C4-C5 1°; C8-C9-N10-N11 26°; C9-N10-N11-H22 -84° | 0.0 |
| 2 | C1-C2-O3-C4 -175°; C2-O3-C4-C5 -94°; C8-C9-N10-N11 -23°; C9-N10-N11-H22 -34° | 7.3 |
| 3 | C1-C2-O3-C4 78°; C2-O3-C4-C5 4°; C8-C9-N10-N11 -25°; C9-N10-N11-H22 -90° | 9.8 |
| 4 | C1-C2-O3-C4 178°; C2-O3-C4-C5 101°; C8-C9-N10-N11 122°; C9-N10-N11-H22 78° | 16.8 |

**O=C(N[C@H](CO)c1cccnc1)N1CC[C@H]2CNC[C@H]21**

| conformer | shape | ΔE (kJ/mol) |
| --- | --- | --- |
| 1 | O1-C2-N3-C4 16°; C2-N3-C4-C5 -74°; N3-C4-C5-O6 83°; C4-C5-O6-H25 -41°; N3-C4-C7-C8 -133°; hydrogen bond O6-H···O1 1.79 Å | 0.0 |
| 2 | O1-C2-N3-C4 14°; C2-N3-C4-C5 -78°; N3-C4-C5-O6 77°; C4-C5-O6-H25 -30°; N3-C4-C7-C8 54°; hydrogen bond O6-H···O1 1.79 Å | 0.5 |
| 3 | O1-C2-N3-C4 -17°; C2-N3-C4-C5 -110°; N3-C4-C5-O6 -56°; C4-C5-O6-H25 -68°; N3-C4-C7-C8 -167° | 4.0 |
| 4 | O1-C2-N3-C4 -13°; C2-N3-C4-C5 -167°; N3-C4-C5-O6 56°; C4-C5-O6-H25 -177°; N3-C4-C7-C8 -135° | 6.0 |
| 5 | O1-C2-N3-C4 6°; C2-N3-C4-C5 -20°; N3-C4-C5-O6 -53°; C4-C5-O6-H25 82°; N3-C4-C7-C8 58°; hydrogen bond O6-H···O1 1.92 Å | 6.4 |

**O=C(N[C@H](CO)c1cccnc1)N1CC[C@H]2CNC[C@@H]21**

| conformer | shape | ΔE (kJ/mol) |
| --- | --- | --- |
| 1 | O1-C2-N3-C4 17°; C2-N3-C4-C5 -78°; N3-C4-C5-O6 79°; C4-C5-O6-H25 -35°; N3-C4-C7-C8 -131°; hydrogen bond O6-H···O1 1.80 Å | 0.0 |
| 2 | O1-C2-N3-C4 12°; C2-N3-C4-C5 -88°; N3-C4-C5-O6 65°; C4-C5-O6-H25 -5°; N3-C4-C7-C8 -71°; hydrogen bond O6-H···O1 1.87 Å | 4.7 |
| 3 | O1-C2-N3-C4 0°; C2-N3-C4-C5 -152°; N3-C4-C5-O6 -56°; C4-C5-O6-H25 -67°; N3-C4-C7-C8 -152° | 5.7 |
| 4 | O1-C2-N3-C4 -7°; C2-N3-C4-C5 -141°; N3-C4-C5-O6 -56°; C4-C5-O6-H25 -68°; N3-C4-C7-C8 22° | 5.9 |
| 5 | O1-C2-N3-C4 -14°; C2-N3-C4-C5 -79°; N3-C4-C5-O6 -58°; C4-C5-O6-H25 172°; N3-C4-C7-C8 54° | 7.4 |

**NS(=O)(=O)[C@H]1CNCS1**

| conformer | shape | ΔE (kJ/mol) |
| --- | --- | --- |
| 1 | H10-N1-S2-O3 114°; N1-S2-C5-C6 -178° | 0.0 |
| 2 | H10-N1-S2-O3 148°; N1-S2-C5-C6 -65° | 0.1 |
| 3 | H10-N1-S2-O3 176°; N1-S2-C5-C6 -174° | 0.9 |
| 4 | H10-N1-S2-O3 54°; N1-S2-C5-C6 -68° | 4.3 |
| 5 | H10-N1-S2-O3 126°; N1-S2-C5-C6 60° | 4.8 |

**CN(C)[C@]1(N(C)c2cnoc2)C[C@H](Br)CCN1**

| conformer | shape | ΔE (kJ/mol) |
| --- | --- | --- |
| 1 | C1-N2-C4-N5 78°; N2-C4-N5-C6 -72°; C4-N5-C7-C8 -155°; N2 on C4 equatorial; N5 on C4 axial; Br14 on C13 equatorial | 0.0 |
| 2 | C1-N2-C4-N5 -178°; N2-C4-N5-C6 52°; C4-N5-C7-C8 51°; N2 on C4 equatorial; N5 on C4 axial; Br14 on C13 equatorial | 2.2 |
| 3 | C1-N2-C4-N5 169°; N2-C4-N5-C6 -53°; C4-N5-C7-C8 -157° | 20.1 |